Isomers, calculated (isolated molecules, 298.15 K, from a machine-learned potential, ±1 kJ/mol):

C11H14ClN

isomer: ΔH relative to the lowest isomer listed (kJ/mol)
CCC/C(=N\C)c1ccc(Cl)cc1: 0.0
CCC/C(=N/C)c1ccc(Cl)cc1: 3.6

C13H13NO3

COCCOC(=O)/C=C/c1ccc(C#N)cc1: 0.0
COCCOC(=O)/C=C\c1ccc(C#N)cc1: 14.4